Binding of pairs of molecules, calculated (gas phase, best geometry found, against the relaxed molecules far apart, ±0.1 kcal/mol)

pair                    binding energy (kcal/mol)
[SiH3]N1CCCO1 with CCO  7.0

24
[SiH3]N1CCCO1 and CCO, binding energy 7.0 kcal/mol
Si -0.8963 2.5334 0.9926
N -0.4895 0.8907 0.5610
C -0.8676 -0.2391 1.4385
C 0.4566 -0.9325 1.7673
C 1.4489 0.1934 1.5644
O 0.9645 0.8627 0.4056
H -0.5346 3.4157 -0.1234
H -2.3514 2.5378 1.2283
H -0.1937 2.9625 2.2225
H -1.3555 0.1230 2.3459
H -1.5510 -0.9005 0.9097
H 0.4700 -1.3385 2.7758
H 0.6516 -1.7318 1.0557
H 1.4638 0.8744 2.4210
H 2.4596 -0.1328 1.3334
C 0.7914 -1.5454 -2.2199
C -0.3846 -0.7579 -2.7647
O -1.3907 -0.5496 -1.7907
H 1.5252 -1.7390 -3.0031
H 0.4498 -2.5004 -1.8219
H 1.2812 -0.9878 -1.4218
H -0.8604 -1.3044 -3.5781
H -0.0392 0.1977 -3.1708
H -1.0482 0.0684 -1.1272